Isomers, computed (isolated molecules, 298.15 K, machine-learned potential, ±0.011 eV)

C6H10BNO3:

isomer: ΔH relative to the lowest isomer listed (eV)
NC(=O)[C@H]1C[C@H]1/C=C\B(O)O: 0.067
NC(=O)[C@H]1C[C@@H]1/C=C\B(O)O: 0.047
NC(=O)[C@H]1C[C@@H]1/C=C/B(O)O: 0.034
NC(=O)[C@H]1C[C@H]1/C=C/B(O)O: 0.000

C12H23N3O2S2:

CC(C)(C)N1C[C@H](S(N)(=O)=O)[C@@]23CCNC[C@H]2S[C@H]13: 2.896
CC(C)(C)N1C[C@H](S(N)(=O)=O)[C@]23CCNC[C@@H]2S[C@@H]13: 2.840
CC(C)(C)N1C[C@H](S(N)(=O)=O)[C@]23CCNC[C@@H]2S[C@H]13: 0.585
CC(C)(C)N1C[C@H](S(N)(=O)=O)[C@]23CCNC[C@H]2S[C@H]13: 0.000